# Calculated enthalpies of homolysis (isolated molecules, 298.15 K, some bonds left out, ±3 kJ/mol)

## COc1cccc(C(=O)NCC(=O)O)c1

bond	radicals formed	enthalpy of homolysis (kJ/mol)
C-H	COc1[c]c(C(=O)NCC(=O)O)ccc1 + hydrogen atom, [H]	481
C-H	COc1[c]ccc(C(=O)NCC(=O)O)c1 + hydrogen atom, [H]	475
C-H	COc1c[c]cc(C(=O)NCC(=O)O)c1 + hydrogen atom, [H]	472
C-H	COc1cc[c]c(C(=O)NCC(=O)O)c1 + hydrogen atom, [H]	469
O-H	COc1cccc(C(=O)NCC([O])=O)c1 + hydrogen atom, [H]	467
C-O	COc1cccc(C(=O)NC[C]=O)c1 + hydroxyl radical, [OH]	463
N-H	COc1cccc(C(=O)[N]CC(=O)O)c1 + hydrogen atom, [H]	457
C-C	COc1c[c]ccc1 + O=[C]NCC(=O)O	430
C-O	methoxy radical, C[O] + O=C(O)CNC(=O)c1c[c]ccc1	429
C-H	[CH2]Oc1cccc(C(=O)NCC(=O)O)c1 + hydrogen atom, [H]	411
C-N	COc1cccc([C]=O)c1 + [NH]CC(=O)O	406
C-N	COc1cccc(C([NH])=O)c1 + [CH2]C(=O)O	380
C-C	[CH2]NC(=O)c1cccc(OC)c1 + O=[C]O	360
C-H	COc1cccc(C(=O)N[CH]C(=O)O)c1 + hydrogen atom, [H]	349
C-O	methyl radical, [CH3] + [O]c1cccc(C(=O)NCC(=O)O)c1	278

## NC(CCc1ccccc1)CCc1ccccc1

bond	radicals formed	enthalpy of homolysis (kJ/mol)
C-H	NC(CCc1[c]cccc1)CCc1ccccc1 + hydrogen atom, [H]	472
C-H	NC(CCc1cc[c]cc1)CCc1ccccc1 + hydrogen atom, [H]	472
C-H	NC(CCc1c[c]ccc1)CCc1ccccc1 + hydrogen atom, [H]	471
C-C	[CH2]CC(N)CCc1ccccc1 + phenyl radical, [c]1ccccc1	436
N-H	[NH]C(CCc1ccccc1)CCc1ccccc1 + hydrogen atom, [H]	424
C-H	N[C](CCc1ccccc1)CCc1ccccc1 + hydrogen atom, [H]	381
C-H	NC(C[CH]c1ccccc1)CCc1ccccc1 + hydrogen atom, [H]	376
C-N	amino radical, [NH2] + [CH](CCc1ccccc1)CCc1ccccc1	361
C-C	N[CH]CCc1ccccc1 + [CH2]Cc1ccccc1	355
C-C	[CH2]C(N)CCc1ccccc1 + benzyl radical, [CH2]c1ccccc1	332

## CP(C)C1=CC(=O)C=CC1=O

bond	radicals formed	enthalpy of homolysis (kJ/mol)
C-H	CP(C)C1=CC(=O)[C]=CC1=O + hydrogen atom, [H]	472
C-H	CP(C)C1=[C]C(=O)C=CC1=O + hydrogen atom, [H]	470
C-H	CP(C)C1=CC(=O)C=[C]C1=O + hydrogen atom, [H]	470
C-H	[CH2]P(C)C1=CC(=O)C=CC1=O + hydrogen atom, [H]	412
C-P	C[P]C + O=C1[C]=CC(=O)C=C1	360
C-P	methyl radical, [CH3] + C[P]C1=CC(=O)C=CC1=O	297